Molecules relaxed and distorted, calculated positions (Å). Atoms in the order of the SMILES, hydrogens last

# NCCN(C=O)CC1CC1

9017 meV higher:
24
positions
N -1.492 -0.379 2.228
C -1.623 -0.909 1.000
C -0.155 -1.359 0.474
N 0.952 -0.383 0.614
C 1.684 -0.272 1.960
O 1.656 -0.930 2.731
C 0.713 1.024 -0.312
C 0.932 0.665 -1.672
C -0.318 0.224 -2.534
C 0.301 1.734 -2.493
H -0.828 -0.828 2.834
H -2.414 -0.162 2.606
H -2.213 -2.016 0.986
H -2.050 -0.320 0.530
H 0.074 -2.184 1.145
H 0.017 -1.569 -0.327
H 2.208 0.715 1.882
H 1.489 1.599 0.197
H -0.313 1.318 0.136
H 1.886 0.270 -1.856
H -1.091 0.092 -1.913
H 0.117 -0.493 -3.314
H -0.262 2.447 -2.044
H 0.968 1.730 -3.492

Relaxed:
24
positions
N -1.502 -0.312 2.314
C -1.537 -0.985 1.022
C -0.123 -1.355 0.588
N 0.821 -0.265 0.741
C 1.574 -0.218 1.867
O 1.602 -1.074 2.734
C 0.683 0.913 -0.092
C 0.929 0.643 -1.550
C -0.216 0.254 -2.443
C 0.392 1.623 -2.552
H -0.947 -0.846 2.973
H -2.432 -0.217 2.698
H -2.126 -1.909 1.007
H -1.993 -0.307 0.297
H 0.247 -2.168 1.208
H -0.128 -1.683 -0.451
H 2.196 0.687 1.919
H 1.397 1.652 0.275
H -0.316 1.344 0.038
H 1.888 0.196 -1.772
H -1.196 0.180 -1.993
H -0.027 -0.452 -3.238
H -0.182 2.455 -2.171
H 0.996 1.845 -3.419

# COC(CN)(CC(C)=O)OC

1133 meV higher:
26
positions
C -1.370 1.204 -2.148
O -1.171 0.049 -1.373
C -0.320 0.220 -0.314
C -0.547 1.418 0.661
N -1.814 1.349 1.194
C -0.413 -1.150 0.426
C 0.367 -1.192 1.806
C 1.749 -1.644 1.707
O -0.155 -0.788 2.853
O 1.070 0.393 -0.809
C 1.532 -0.566 -1.788
H -1.998 1.877 -1.597
H -0.418 1.711 -2.366
H -1.877 0.920 -3.065
H 0.299 1.458 1.301
H -0.450 2.290 -0.067
H -1.876 0.775 2.055
H -2.059 2.293 1.594
H -1.513 -1.244 0.758
H -0.281 -2.038 -0.156
H 2.252 -0.983 1.001
H 2.219 -1.601 2.710
H 1.834 -2.634 1.249
H 1.679 -1.607 -1.278
H 2.396 -0.184 -2.078
H 0.728 -0.661 -2.506

Relaxed:
26
positions
C -1.372 1.213 -2.139
O -1.189 0.055 -1.342
C -0.283 0.186 -0.283
C -0.514 1.417 0.593
N -1.823 1.380 1.225
C -0.463 -1.119 0.504
C 0.332 -1.142 1.790
C 1.761 -1.603 1.725
O -0.173 -0.774 2.831
O 1.040 0.368 -0.758
C 1.484 -0.578 -1.715
H -1.998 1.944 -1.626
H -0.418 1.667 -2.408
H -1.880 0.883 -3.041
H 0.323 1.469 1.296
H -0.441 2.297 -0.044
H -1.791 0.768 2.032
H -2.065 2.300 1.568
H -1.520 -1.195 0.749
H -0.194 -1.952 -0.144
H 2.314 -0.945 1.053
H 2.204 -1.585 2.717
H 1.811 -2.611 1.311
H 1.664 -1.557 -1.266
H 2.422 -0.195 -2.104
H 0.768 -0.689 -2.528

# Clc1ccc([C@@H]2CO2)cc1

5226 meV higher:
17
positions
Cl -3.415 2.460 0.400
C -2.144 1.286 0.248
C -1.914 0.307 1.072
C -0.814 -0.866 0.992
C 0.044 -0.448 -0.061
C 1.313 -1.250 -0.254
C 2.677 -0.765 -0.268
O 1.948 -1.254 -1.435
C -0.072 0.674 -0.847
C -1.051 1.675 -0.752
H -2.668 0.001 1.794
H -0.704 -1.534 1.500
H 1.156 -2.277 0.141
H 3.238 -1.473 0.031
H 2.837 0.297 -0.108
H 0.630 0.983 -1.575
H -1.242 2.394 -1.244

Relaxed:
17
positions
Cl -3.367 2.412 0.537
C -2.035 1.328 0.316
C -1.927 0.208 1.127
C -0.856 -0.658 0.942
C 0.101 -0.406 -0.037
C 1.250 -1.332 -0.199
C 2.629 -0.840 -0.268
O 1.948 -1.279 -1.444
C -0.030 0.720 -0.846
C -1.097 1.591 -0.674
H -2.673 0.016 1.885
H -0.769 -1.539 1.565
H 1.095 -2.336 0.179
H 3.444 -1.477 0.054
H 2.799 0.228 -0.211
H 0.698 0.899 -1.626
H -1.209 2.463 -1.300

# CC(=O)CBF

3130 meV higher:
12
positions
C 0.637 -1.146 -0.882
C 0.912 0.207 -0.242
O 1.847 0.878 -0.194
C -0.346 0.863 -0.050
B -1.095 0.387 1.361
F -0.693 -0.494 2.047
H 1.628 -1.389 -1.208
H 0.333 -1.225 -1.960
H -0.049 -1.744 -0.226
H -0.274 1.828 0.012
H -1.304 0.767 -0.609
H -1.914 0.956 2.143

Relaxed:
12
positions
C 0.745 -1.132 -0.938
C 0.841 0.249 -0.345
O 1.904 0.796 -0.156
C -0.456 0.920 0.031
B -1.059 0.458 1.401
F -0.621 -0.644 1.983
H 1.740 -1.544 -1.080
H 0.226 -1.084 -1.896
H 0.163 -1.780 -0.282
H -0.316 2.001 0.051
H -1.231 0.712 -0.717
H -1.936 1.049 1.949